Deprotonation enthalpies (computed, isolated molecules, 298.15 K, from a machine-learned potential, ±0.5 kcal/mol):

CSCC(=O)OCS:

| ion formed | atom | deprotonation enthalpy (kcal/mol) |
| --- | --- | --- |
| CSCC(=O)OC[S-] | S | 342.0 |
| CS[CH-]C(=O)OCS | C | 352.4 |

CSCC(=O)OC[N+](=O)[O-]:

| ion formed | atom | deprotonation enthalpy (kcal/mol) |
| --- | --- | --- |
| CS[CH-]C(=O)OC[N+](=O)[O-] | C | 344.8 |
| CSCC(=O)O[CH-][N+](=O)[O-] | C | 346.9 |

CSCOC(=O)CC#N:

| ion formed | atom | deprotonation enthalpy (kcal/mol) |
| --- | --- | --- |
| CSCOC(=O)[CH-]C#N | C | 335.0 |

CSCOC(=O)CC(=O)OO:

| ion formed | atom | deprotonation enthalpy (kcal/mol) |
| --- | --- | --- |
| CSCOC(=O)[CH-]C(=O)OO | C | 332.1 |
| CSCOC(=O)CC(=O)O[O-] | O | 343.3 |

CSCOC(=O)CC(C)(C)C:

| ion formed | atom | deprotonation enthalpy (kcal/mol) |
| --- | --- | --- |
| CSCOC(=O)[CH-]C(C)(C)C | C | 362.6 |

CSCOC(=O)CC=O:

| ion formed | atom | deprotonation enthalpy (kcal/mol) |
| --- | --- | --- |
| CSCOC(=O)[CH-]C=O | C | 333.5 |

CSCOC(=O)CCN:

| ion formed | atom | deprotonation enthalpy (kcal/mol) |
| --- | --- | --- |
| CSCOC(=O)[CH-]CN | C | 360.1 |
| CSCOC(=O)CC[NH-] | N | 383.4 |

CSCOC(=O)CCO:

| ion formed | atom | deprotonation enthalpy (kcal/mol) |
| --- | --- | --- |
| CSCOC(=O)[CH-]CO | C | 360.0 |
| CSCOC(=O)CC[O-] | O | 364.0 |

CSCOC(=O)CCc1ccccc1:

| ion formed | atom | deprotonation enthalpy (kcal/mol) |
| --- | --- | --- |
| CSCOC(=O)[CH-]Cc1ccccc1 | C | 363.5 |

CSCOC(=O)CN:

| ion formed | atom | deprotonation enthalpy (kcal/mol) |
| --- | --- | --- |
| CSCOC(=O)[CH-]N | C | 364.1 |
| CSCOC(=O)C[NH-] | N | 383.7 |

CSCOC(=O)CN[N+](=O)[O-]:

| ion formed | atom | deprotonation enthalpy (kcal/mol) |
| --- | --- | --- |
| CSCOC(=O)C[N-][N+](=O)[O-] | N | 330.6 |
| CSCOC(=O)[CH-]N[N+](=O)[O-] | C | 343.7 |

CSCOC(=O)CO:

| ion formed | atom | deprotonation enthalpy (kcal/mol) |
| --- | --- | --- |
| CSCOC(=O)[CH-]O | C | 363.1 |
| CSCOC(=O)C[O-] | O | 364.3 |